Computed effects of one substituent (gas phase, 298.15 K, ±0.5 kcal/mol):

Deprotonation enthalpy

| substituent | molecule | product | deprotonation enthalpy (kcal/mol) |
| --- | --- | --- | --- |
| carboxy | O=C(O)CNC(=O)NCF | O=C(O)C[N-]C(=O)NCF | 334.6 |
| methylsulfonyl | CS(=O)(=O)CNC(=O)NCF | CS(=O)(=O)C[N-]C(=O)NCF | 336.0 |
| nitro | O=C(NCF)NC[N+](=O)[O-] | O=C([N-]C[N+](=O)[O-])NCF | 337.5 |
| cyano | N#CCNC(=O)NCF | N#CC[N-]C(=O)NCF | 338.7 |
| carbamoyl | NC(=O)CNC(=O)NCF | NC(=O)C[N-]C(=O)NCF | 341.4 |
| acetyl | CC(=O)CNC(=O)NCF | CC(=O)C[N-]C(=O)NCF | 345.5 |
| hydroxymethyl | O=C(NCF)NCCO | O=C([N-]CCO)NCF | 345.7 |
| formyl | O=CCNC(=O)NCF | O=CC[N-]C(=O)NCF | 346.0 |
| fluoro | O=C(NCF)NCF | O=C([N-]CF)NCF | 346.0 |
| methylthio | CSCNC(=O)NCF | CSC[N-]C(=O)NCF | 346.6 |
| phenyl | O=C(NCF)NCc1ccccc1 | O=C([N-]Cc1ccccc1)NCF | 349.4 |
| methoxycarbonyl | COC(=O)CNC(=O)NCF | COC(=O)C[N-]C(=O)NCF | 350.6 |
| aminomethyl | NCCNC(=O)NCF | NCC[N-]C(=O)NCF | 350.6 |
| amino | NCNC(=O)NCF | NC[N-]C(=O)NCF | 350.7 |
| benzyl | O=C(NCF)NCCc1ccccc1 | O=C([N-]CCc1ccccc1)NCF | 351.3 |
| methoxy | COCNC(=O)NCF | COC[N-]C(=O)NCF | 352.0 |
| isopropyl | CC(C)CNC(=O)NCF | CC(C)C[N-]C(=O)NCF | 353.1 |
| ethyl | CCCNC(=O)NCF | CCC[N-]C(=O)NCF | 353.5 |
| cyclopropyl | O=C(NCF)NCC1CC1 | O=C([N-]CC1CC1)NCF | 353.8 |
| H | CNC(=O)NCF | C[N-]C(=O)NCF | 354.6 |

| substituent | molecule | product | deprotonation enthalpy (kcal/mol) |
| --- | --- | --- | --- |
| nitro | CC(C)(C)CCC[N+](=O)[O-] | CC(C)(C)CC[CH-][N+](=O)[O-] | 355.2 |
| formyl | CC(C)(C)CCCC=O | CC(C)(C)CC[CH-]C=O | 361.8 |
| acetyl | CC(=O)CCCC(C)(C)C | CC(=O)[CH-]CCC(C)(C)C | 364.0 |
| carboxy | CC(C)(C)CCCC(=O)O | CC(C)(C)CC[CH-]C(=O)O | 367.0 |
| methylsulfonyl | CC(C)(C)CCCS(C)(=O)=O | CC(C)(C)CC[CH-]S(C)(=O)=O | 368.6 |
| methoxycarbonyl | COC(=O)CCCC(C)(C)C | COC(=O)[CH-]CCC(C)(C)C | 371.1 |
| carbamoyl | CC(C)(C)CCCC(N)=O | CC(C)(C)CC[CH-]C(N)=O | 372.4 |
| cyano | CC(C)(C)CCCC#N | CC(C)(C)CC[CH-]C#N | 374.3 |

Proton affinity

| substituent | molecule | product | proton affinity (kcal/mol) |
| --- | --- | --- | --- |
| cyano | N#CCC(=O)OO[N+](=O)[O-] | N#CCC(=[OH+])OO[N+](=O)[O-] | 170.9 |
| chloro | O=C(CCl)OO[N+](=O)[O-] | O=[N+]([O-])OOC(=[OH+])CCl | 178.5 |
| cyanomethyl | N#CCCC(=O)OO[N+](=O)[O-] | N#CCCC(=[OH+])OO[N+](=O)[O-] | 179.1 |
| bromo | O=C(CBr)OO[N+](=O)[O-] | O=[N+]([O-])OOC(=[OH+])CBr | 179.1 |
| 4-cyanophenyl | N#Cc1ccc(CC(=O)OO[N+](=O)[O-])cc1 | N#Cc1ccc(CC(=[OH+])OO[N+](=O)[O-])cc1 | 181.1 |
| H | CC(=O)OO[N+](=O)[O-] | CC(=[OH+])OO[N+](=O)[O-] | 182.1 |
| mercapto | O=C(CS)OO[N+](=O)[O-] | O=[N+]([O-])OOC(=[OH+])CS | 182.3 |
| 4-pyridyl | O=C(Cc1ccncc1)OO[N+](=O)[O-] | O=[N+]([O-])OOC(=[OH+])Cc1ccncc1 | 183.0 |
| phenoxy | O=C(COc1ccccc1)OO[N+](=O)[O-] | O=[N+]([O-])OOC(=[OH+])COc1ccccc1 | 185.8 |
| 4-fluorophenyl | O=C(Cc1ccc(F)cc1)OO[N+](=O)[O-] | O=[N+]([O-])OOC(=[OH+])Cc1ccc(F)cc1 | 186.4 |
| isopropyl | CC(C)CC(=O)OO[N+](=O)[O-] | CC(C)CC(=[OH+])OO[N+](=O)[O-] | 186.4 |
| tert-butyl | CC(C)(C)CC(=O)OO[N+](=O)[O-] | CC(C)(C)CC(=[OH+])OO[N+](=O)[O-] | 187.3 |
| propynyl | CC#CCC(=O)OO[N+](=O)[O-] | CC#CCC(=[OH+])OO[N+](=O)[O-] | 187.5 |
| dihydroxyboryl | O=C(CB(O)O)OO[N+](=O)[O-] | O=[N+]([O-])OOC(=[OH+])CB(O)O | 187.7 |
| 2-thienyl | O=C(Cc1cccs1)OO[N+](=O)[O-] | O=[N+]([O-])OOC(=[OH+])Cc1cccs1 | 188.1 |
| propargyl | C#CCCC(=O)OO[N+](=O)[O-] | C#CCCC(=[OH+])OO[N+](=O)[O-] | 188.3 |
| dimethylphosphino | CP(C)CC(=O)OO[N+](=O)[O-] | CP(C)CC(=[OH+])OO[N+](=O)[O-] | 188.9 |
| 2-furyl | O=C(Cc1ccco1)OO[N+](=O)[O-] | O=[N+]([O-])OOC(=[OH+])Cc1ccco1 | 189.0 |
| carboxy | O=C(O)CC(=O)OO[N+](=O)[O-] | O=C(O)CC(=[OH+])OO[N+](=O)[O-] | 191.0 |
| trimethylsilyl | C[Si](C)(C)CC(=O)OO[N+](=O)[O-] | C[Si](C)(C)CC(=[OH+])OO[N+](=O)[O-] | 193.0 |